Reaction energies (calculated, gas phase, 298.15 K, machine-learned potential, ±3 kJ/mol):

reaction: type; heat of reaction (kJ/mol); Gibbs energy of reaction (kJ/mol); log10 K
CN(C)CC(=O)OCCc1ccccc1 + ClCl -> CN(C)CC(=O)OCCc1ccc(Cl)cc1 + Cl: chlorination of the aromatic ring; -126.7; -123.9; 21.7
CN(C)CC(=O)OCCc1ccccc1 + O[N+](=O)[O-] -> CN(C)CC(=O)OCCc1ccccc1[N+](=O)[O-] + O: nitration of the aromatic ring with nitric acid; -118.5; -109.0; 19.1
CN(C)CC(=O)OCCc1ccccc1 + C -> CC(=O)OCCc1ccccc1 + CN(C)C: exchange of groups with methane; 5.9; -6.2; 1.1
CN(C)CC(=O)OCCc1ccccc1 + C -> CCN(C)C + O=COCCc1ccccc1: exchange of groups with methane; 33.0; 20.1; -3.5
CC(CCO)OO -> CC(=O)CCO + O: loss of water from the hydroperoxide; -261.9; -313.5; 54.9
CC(CCO)OO -> C=CC(C)OO + O: loss of water; 44.1; -8.2; 1.4
CC(CCO)OO + ClCl -> OCCC(CCl)OO + Cl: chlorination of a saturated carbon; -110.3; -108.2; 19.0
CC(CCO)OO -> CC(CC=O)OO + [H][H]: loss of hydrogen from the alcohol; 76.8; 38.4; -6.7
CC(C)CC(O)N=O -> CC(C)C=CN=O + O: loss of water; 46.4; -2.3; 0.4
CC(C)CC(O)N=O + ClCl -> CC(C)C(Cl)C(O)N=O + Cl: chlorination of a saturated carbon; -120.1; -116.4; 20.4
CC(C)CC(O)N=O -> CC(C)CC(=O)N=O + [H][H]: loss of hydrogen from the alcohol; 93.1; 53.6; -9.4
CC(C)CC(O)N=O + ClCl -> CC(C)CC(O)(Cl)N=O + Cl: chlorination of a saturated carbon; -130.9; -126.3; 22.1
CS(=O)(=O)C1CC1C=CC(=O)O -> C=CC1CC1S(C)(=O)=O + O=C=O: loss of carbon dioxide; -12.3; -57.5; 10.1
CS(=O)(=O)C1CC1C=CC(=O)O + O -> CS(=O)(=O)C1CC1C(O)CC(=O)O: addition of water to the C=C bond; -48.8; 0.6; -0.1
CS(=O)(=O)C1CC1C=CC(=O)O + Cl -> CS(=O)(=O)C1CC1CC(Cl)C(=O)O: addition of hydrogen chloride to the C=C bond; -38.8; 8.9; -1.6
CS(=O)(=O)C1CC1C=CC(=O)O + [H][H] -> CC(C=CC(=O)O)CS(C)(=O)=O: opening of the three-membered ring with hydrogen; -140.3; -105.9; 18.6
FC(F)(F)COc1ccccc1 + ClCl -> FC(F)(F)C(Cl)Oc1ccccc1 + Cl: chlorination of a saturated carbon; -114.6; -111.2; 19.5
FC(F)(F)COc1ccccc1 + C -> CC(F)(F)F + COc1ccccc1: exchange of groups with methane; -3.7; -10.0; 1.8
FC(F)(F)COc1ccccc1 + O[N+](=O)[O-] -> O=[N+]([O-])c1cccc(OCC(F)(F)F)c1 + O: nitration of the aromatic ring with nitric acid; -125.6; -119.3; 20.9
FC(F)(F)COc1ccccc1 + C -> CCOc1ccccc1 + FC(F)F: exchange of groups with methane; 17.4; 9.6; -1.7
COCNc1cccc(C)c1 + ClCl -> COC(Cl)Nc1cccc(C)c1 + Cl: chlorination of a saturated carbon; -142.8; -139.9; 24.5
COCNc1cccc(C)c1 + O[N+](=O)[O-] -> COCNc1cc(C)ccc1[N+](=O)[O-] + O: nitration of the aromatic ring with nitric acid; -141.1; -133.3; 23.4
COCNc1cccc(C)c1 + ClCl -> COCNc1cc(C)ccc1Cl + Cl: chlorination of the aromatic ring; -129.8; -126.3; 22.1
COCNc1cccc(C)c1 + O[N+](=O)[O-] -> COCNc1ccc([N+](=O)[O-])c(C)c1 + O: nitration of the aromatic ring with nitric acid; -129.0; -119.5; 20.9
O=CCC(=O)OCCl + C -> CCC=O + O=COCCl: exchange of groups with methane; 34.2; 26.0; -4.6
O=CCC(=O)OCCl + ClCl -> O=CC(Cl)C(=O)OCCl + Cl: chlorination of a saturated carbon; -95.0; -91.7; 16.1
O=CCC(=O)OCCl + [H][H] -> O=C(CCO)OCCl: hydrogenation of the C=O bond; -90.0; -50.6; 8.9
O=CCC(=O)OCCl + CN -> CN=CCC(=O)OCCl + O: imine formation with methylamine; -27.8; -20.9; 3.7
CNC(=O)OCC(N)=O + C -> CCOC(=O)NC + NC=O: exchange of groups with methane; 29.6; 17.9; -3.1
CNC(=O)OCC(N)=O + ClCl -> NC(=O)COC(=O)NCCl + Cl: chlorination of a saturated carbon; -123.6; -117.5; 20.6
CNC(=O)OCC(N)=O + C -> CC(N)=O + CNC(=O)OC: exchange of groups with methane; 17.4; 0.4; -0.1
CNC(=O)OCC(N)=O + ClCl -> CNC(=O)OC(Cl)C(N)=O + Cl: chlorination of a saturated carbon; -110.5; -109.5; 19.2